A relaxed molecule, calculated positions (Å). Atoms in no particular order

Positions:
F1 -2.677 -2.880 0.457
F2 -1.811 -1.777 -1.177
C3 -0.193 0.662 -0.479
H4 -2.341 -0.343 0.903
C5 0.849 1.425 -0.860
C6 -1.618 -2.147 0.097
F7 -0.550 -2.945 0.118
C8 3.182 1.765 0.300
C9 -1.452 -0.962 1.014
C10 -0.188 -0.155 0.737
H11 4.129 1.910 0.758
H12 -1.393 -1.339 2.032
C13 2.089 1.557 -0.169
H14 1.559 2.633 -2.138
H15 -1.066 0.655 -1.115
O16 0.737 -0.206 1.523
O17 0.741 2.145 -2.004

Bonds of each atom but hydrogen, with their lengths:
F1: C6 1.337
F2: C6 1.341
C3: C5 1.347, C10 1.465, H15 1.080
C5: C3 1.347, C13 1.426, O17 1.356
C6: F1 1.337, F2 1.341, F7 1.333, C9 1.508
F7: C6 1.333
C8: H11 1.062, C13 1.207
C9: H4 1.089, C6 1.508, C10 1.525, H12 1.087
C10: C3 1.465, C9 1.525, O16 1.215
C13: C5 1.426, C8 1.207
O16: C10 1.215
O17: C5 1.356, H14 0.962

Double bonds: C3=C5, C10=O16
Triple bond: C8#C13

SMILES: C#C/C(O)=C\C(=O)CC(F)(F)F

Atoms in the order of the SMILES: C8, C13, C5, O17, C3, C10, O16, C9, C6, F7, F1, F2